# Computed conformers (gas phase, atoms numbered as in the SMILES, hydrogens last, machine-learned potential, ±0.4 kJ/mol)

## COC(=O)CC(=O)C(=O)O

conformer: shape, relative energy (kJ/mol)
1: C1-O2-C3-O4 1°; O2-C3-C5-C6 161°; C3-C5-C6-O7 116°; C5-C6-C8-O9 -6°; C6-C8-O10-H16 0°; hydrogen bond O10-H···O7 2.06 Å, 0.0
2: C1-O2-C3-O4 -4°; O2-C3-C5-C6 -26°; C3-C5-C6-O7 122°; C5-C6-C8-O9 -2°; C6-C8-O10-H16 0°; hydrogen bond O10-H···O7 2.04 Å, 1.2
3: C1-O2-C3-O4 -3°; O2-C3-C5-C6 -80°; C3-C5-C6-O7 -2°; C5-C6-C8-O9 0°; C6-C8-O10-H16 0°; hydrogen bond O10-H···O7 2.04 Å, 3.7
4: C1-O2-C3-O4 0°; O2-C3-C5-C6 -170°; C3-C5-C6-O7 -122°; C5-C6-C8-O9 21°; C6-C8-O10-H16 -179°, 8.8

## O=C1O[C@H](O)C[C@H]1Br

1: O3-C4-O5-H10 60°, 0.0
2: O3-C4-O5-H10 71°, 1.4
3: O3-C4-O5-H10 -63°, 6.4
4: O3-C4-O5-H10 -66°, 13.4

## O=C1O[C@H](O)C[C@@H]1Br

1: O3-C4-O5-H10 -70°, 0.0
2: O3-C4-O5-H10 60°, 2.7
3: O3-C4-O5-H10 69°, 6.2
4: O3-C4-O5-H10 -65°, 9.1

## COCCC(=O)O/N=C/CCO

1: C1-O2-C3-C4 -172°; O2-C3-C4-C5 68°; C3-C4-C5-O6 43°; C4-C5-O7-N8 -174°; C5-O7-N8-C9 -158°; hydrogen bond O12-H···N8 2.19 Å, 0.0
2: C1-O2-C3-C4 180°; O2-C3-C4-C5 -179°; C3-C4-C5-O6 3°; C4-C5-O7-N8 -175°; C5-O7-N8-C9 -165°; hydrogen bond O12-H···N8 2.20 Å, 1.4
3: C1-O2-C3-C4 -180°; O2-C3-C4-C5 -179°; C3-C4-C5-O6 1°; C4-C5-O7-N8 0°; C5-O7-N8-C9 -180°, 11.6
4: C1-O2-C3-C4 172°; O2-C3-C4-C5 -75°; C3-C4-C5-O6 -13°; C4-C5-O7-N8 3°; C5-O7-N8-C9 -178°, 14.0

## COCCC(=O)O/N=C\CCO

1: C1-O2-C3-C4 -174°; O2-C3-C4-C5 -61°; C3-C4-C5-O6 159°; C4-C5-O7-N8 -178°; C5-O7-N8-C9 -154°; hydrogen bond O12-H···O2 1.94 Å, 0.0
2: C1-O2-C3-C4 180°; O2-C3-C4-C5 -180°; C3-C4-C5-O6 -19°; C4-C5-O7-N8 168°; C5-O7-N8-C9 112°; hydrogen bond O12-H···O6 2.07 Å, 3.1
3: C1-O2-C3-C4 170°; O2-C3-C4-C5 -75°; C3-C4-C5-O6 -12°; C4-C5-O7-N8 4°; C5-O7-N8-C9 -178°, 7.1
4: C1-O2-C3-C4 180°; O2-C3-C4-C5 -179°; C3-C4-C5-O6 0°; C4-C5-O7-N8 -1°; C5-O7-N8-C9 179°, 9.3
5: C1-O2-C3-C4 -179°; O2-C3-C4-C5 180°; C3-C4-C5-O6 -4°; C4-C5-O7-N8 178°; C5-O7-N8-C9 177°, 10.0

## OC(O)c1ncc(NCCOc2nnon2)c(C(F)F)n1

1: H22-O1-C2-O3 80°; O1-C2-O3-H24 56°; O1-C2-C4-N5 30°; C6-C7-N8-C9 15°; C7-N8-C9-C10 178°; hydrogen bond O1-H···N5 2.18 Å, 0.0
2: H22-O1-C2-O3 -56°; O1-C2-O3-H24 -77°; O1-C2-C4-N5 -91°; C6-C7-N8-C9 -13°; C7-N8-C9-C10 178°; hydrogen bond O3-H···N21 2.22 Å, 6.4
3: H22-O1-C2-O3 -57°; O1-C2-O3-H24 -76°; O1-C2-C4-N5 -92°; C6-C7-N8-C9 -12°; C7-N8-C9-C10 177°; hydrogen bond O3-H···N21 2.23 Å, 8.7
4: H22-O1-C2-O3 95°; O1-C2-O3-H24 -56°; O1-C2-C4-N5 32°; C6-C7-N8-C9 -13°; C7-N8-C9-C10 180°; hydrogen bond O1-H···N5 2.11 Å, 9.3
5: H22-O1-C2-O3 -56°; O1-C2-O3-H24 -78°; O1-C2-C4-N5 90°; C6-C7-N8-C9 -41°; C7-N8-C9-C10 -79°; hydrogen bond O3-H···N5 2.20 Å, 9.5